**Conformers of N=C(CC(=O)O)CC(F)F, computed (isolated molecules, atoms numbered as in the SMILES, hydrogens last, from a machine-learned potential, ±0.004 eV)**

| conformer | shape | relative energy (eV) |
| --- | --- | --- |
| 1 | N1-C2-C3-C4 -118°; C2-C3-C4-O5 -6°; C3-C4-O6-H14 -180°; N1-C2-C7-C8 62°; C2-C7-C8-F9 -66° | 0.000 |
| 2 | N1-C2-C3-C4 -115°; C2-C3-C4-O5 -5°; C3-C4-O6-H14 180°; N1-C2-C7-C8 -81°; C2-C7-C8-F9 -62° | 0.022 |
| 3 | N1-C2-C3-C4 -12°; C2-C3-C4-O5 -169°; C3-C4-O6-H14 -5°; N1-C2-C7-C8 90°; C2-C7-C8-F9 178°; hydrogen bond O6-H···N1 1.73 Å | 0.035 |
| 4 | N1-C2-C3-C4 -19°; C2-C3-C4-O5 -163°; C3-C4-O6-H14 -7°; N1-C2-C7-C8 -122°; C2-C7-C8-F9 59°; hydrogen bond O6-H···N1 1.73 Å | 0.037 |
| 5 | N1-C2-C3-C4 -122°; C2-C3-C4-O5 6°; C3-C4-O6-H14 -179°; N1-C2-C7-C8 -129°; C2-C7-C8-F9 49° | 0.039 |